Electron affinities of radicals, calculated (gas phase, 298.15 K, ±0.02 eV):

radical: anion; electron affinity (eV)
O=C([CH]O)C(O)[SiH3]: O=C([CH-]O)C(O)[SiH3]; 1.937
O=C(CO)[C](O)[SiH3]: O=C(CO)[C-](O)[SiH3]; 2.191
[O]C([SiH3])C(=O)CO: O=C(CO)C([O-])[SiH3]; 2.840
C=C(C)C(Br)C[O]: C=C(C)C(Br)C[O-]; 2.490
CC#CC(Br)C[O]: CC#CC(Br)C[O-]; 2.443
O=C[C](Br)CO: O=C[C-](Br)CO; 2.483
[O]CC(Br)C=O: O=CC(Br)C[O-]; 2.905
[O]CC(Br)C(F)F: [O-]CC(Br)C(F)F; 2.782
[O]CC(Br)C1CC1: [O-]CC(Br)C1CC1; 2.403
[O]CC(Br)C1CCC1: [O-]CC(Br)C1CCC1; 2.411
C=C(C)C(C[O])CO: C=C(C)C(C[O-])CO; 2.644
CC(C)C(C[O])CO: CC(C)C(C[O-])CO; 2.605
CP(C)C(C[O])CO: CP(C)C(C[O-])CO; 2.733
[CH2]S(=O)C(CO)CO: [CH2-]S(=O)C(CO)CO; 2.294
CS(=O)[C](CO)CO: CS(=O)[C-](CO)CO; 2.268
CS(=O)C(C[O])CO: CS(=O)C(C[O-])CO; 2.825
N#C[CH]C(CO)CO: N#C[CH-]C(CO)CO; 1.737
N#CCC(C[O])CO: N#CCC(C[O-])CO; 3.091